Computed electron affinities of radicals (gas phase, 298.15 K, ±3 kJ/mol)

| radical | anion | electron affinity (kJ/mol) |
| --- | --- | --- |
| COc1ccc2cc(C[NH])oc2c1 | COc1ccc2cc(C[NH-])oc2c1 | 113 |
| [CH2]C(=O)Nc1cc2ccc(OC)cc2o1 | [CH2-]C(=O)Nc1cc2ccc(OC)cc2o1 | 203 |
| COc1ccc2cc([N]C(C)=O)oc2c1 | COc1ccc2cc([N-]C(C)=O)oc2c1 | 248 |